**Calculated bond strengths (gas phase, 298.15 K, from a machine-learned potential, ±0.5 kcal/mol)**

COP(C)(=O)OCCO

bond: radicals formed; bond dissociation enthalpy (kcal/mol)
- C-C: [CH2]OP(C)(=O)OC + [CH2]O; 90.2
- C-O: [CH3] + CP([O])(=O)OCCO; 91.9
- C-H: COP(C)(=O)OC[CH]O + [H]; 92.1
- C-P: CO[P](=O)OCCO + [CH3]; 95.4
- C-O: COP(C)([O])=O + [CH2]CO; 96.1
- C-O: [CH2]COP(C)(=O)OC + [OH]; 98.8
- C-H: [CH2]OP(C)(=O)OCCO + [H]; 99.1
- C-H: COP(C)(=O)O[CH]CO + [H]; 99.3
- C-H: [CH2]P(=O)(OC)OCCO + [H]; 104.1
- O-H: COP(C)(=O)OCC[O] + [H]; 109.3
- O-P: C[O] + C[P](=O)OCCO; 110.9
- O-P: CO[P](C)=O + [O]CCO; 113.3

COP(C)(=O)OCF

- C-O: [CH3] + CP([O])(=O)OCF; 93.1
- C-P: CO[P](=O)OCF + [CH3]; 95.7
- C-O: COP(C)([O])=O + [CH2]F; 98.8
- C-H: [CH2]OP(C)(=O)OCF + [H]; 100.1
- C-H: COP(C)(=O)O[CH]F + [H]; 101.6
- C-H: [CH2]P(=O)(OC)OCF + [H]; 104.1
- O-P: CO[P](C)=O + [O]CF; 107.2
- O-P: C[O] + C[P](=O)OCF; 111.7
- C-F: [CH2]OP(C)(=O)OC + [F]; 117.1